A relaxed molecule: calculated positions (Å); atoms in the order of the SMILES, hydrogens last

atom,x (Å),y (Å),z (Å)
C1,0.879,-1.768,-0.186
C2,0.943,-0.514,0.670
C3,-0.162,0.490,0.336
N4,-0.068,0.972,-1.030
N5,0.597,2.161,-1.223
O6,0.351,2.751,-2.259
O7,1.401,2.495,-0.367
C8,-1.543,-0.112,0.486
O9,-2.388,-0.117,-0.370
O10,-1.719,-0.638,1.704
H11,1.710,-2.430,0.046
H12,-0.043,-2.324,-0.012
H13,0.932,-1.519,-1.245
H14,1.890,0.003,0.527
H15,0.863,-0.765,1.728
H16,-0.095,1.334,1.028
H17,-0.929,0.969,-1.564
H18,-2.619,-0.989,1.730

Bonds of each atom but hydrogen, with their lengths:
C1: C2 1.520, H11 1.087, H12 1.091, H13 1.089
C2: C1 1.520, C3 1.530, H14 1.088, H15 1.090
C3: C2 1.530, N4 1.452, C8 1.514, H16 1.093
N4: C3 1.452, N5 1.376, H17 1.013
N5: N4 1.376, O6 1.217, O7 1.221
O6: N5 1.217
O7: N5 1.221
C8: C3 1.514, O9 1.203, O10 1.338
O9: C8 1.203
O10: C8 1.338, H18 0.966

Double bonds: N5=O6, C8=O9

SMILES: CC[C@@H](N[N+](=O)[O-])C(=O)O